Heats of reaction (calculated, gas phase, 298.15 K, ±2 kJ/mol)

reaction: heat of reaction (kJ/mol); ΔG (kJ/mol); log10 K
C=Cc1cnsc1 + O (water) → CC(O)c1cnsc1: -38.8; 8.2; -1.4
C=Cc1csnn1 + Br (hydrogen bromide) → BrCCc1csnn1: -64.6; -20.5; 3.6
C=Cc1n[nH]c(C)n1 + Br (hydrogen bromide) → Cc1nc(CCBr)n[nH]1: -63.2; -19.1; 3.3